**Calculated reaction enthalpies from bond strengths (isolated molecules, 298.15 K, bond dissociation enthalpies in kcal/mol, machine-learned potential, ±0.5 kcal/mol)**

NC=Cc1cccs1 + CCl → C + NC=Cc1sccc1Cl
Broken: H-C in NC=Cc1cccs1 113.6, C-Cl in CCl 83.6
Formed: H-C in C 104.7, C-Cl in NC=Cc1sccc1Cl 96.2
ΔH = 197.2 - 200.9 = -3.7 kcal/mol

C=CCN(C)C=C + C → C=CC + C=CCNC
Broken: C-N in C=CCN(C)C=C 96.2, C-H in C 104.7
Formed: C-C in C=CC 101.1, N-H in C=CCNC 94.6
ΔH = 200.9 - 195.7 = 5.2 kcal/mol